## Bond lengths and angles of COP(=O)(OC)c1ccc(C(=O)O)cc1 (calculated, isolated molecules, atoms numbered as in the SMILES, hydrogens last)

bond: length (Å)
- C1-O2: 1.434
- O2-P3: 1.588
- P3=O4: 1.461
- P3-O5: 1.573
- O5-C6: 1.437
- P3-C7: 1.786
- C7:C8: 1.398
- C8:C9: 1.385
- C9:C10: 1.396
- C10-C11: 1.486
- C11=O12: 1.205
- C11-O13: 1.348
- C10:C14: 1.392
- C14:C15: 1.390
- C15:C7: 1.394

angle: value (degrees)
- C1-O2-P3: 117.8
- O2-P3-O4: 114.2
- O2-P3-O5: 100.9
- O2-P3-C7: 106.4
- O4-P3-O5: 117.6
- O4-P3-C7: 114.0
- O5-P3-C7: 102.1
- P3-O5-C6: 118.3
- P3-C7-C8: 121.3
- P3-C7-C15: 118.6
- C8-C7-C15: 120.1
- C7-C8-C9: 119.9
- C8-C9-C10: 119.8
- C9-C10-C11: 117.7